Heats of reaction (computed, isolated molecules, 298.15 K, from a machine-learned potential, ±0.8 kcal/mol)

{"reaction": "FC(F)(F)CNc1cccc(Br)c1 + methane (C) -> CCNc1cccc(Br)c1 + fluoroform (FC(F)F)", "type": "exchange of groups with methane", "reaction_enthalpy_kcal_per_mol": 6.2}
{"reaction": "FC(F)(F)CNc1cccc(Br)c1 + nitric acid (O[N+](=O)[O-]) -> O=[N+]([O-])c1ccc(Br)cc1NCC(F)(F)F + water (O)", "type": "nitration of the aromatic ring with nitric acid", "reaction_enthalpy_kcal_per_mol": -31.2}
{"reaction": "FC(F)(F)CNc1cccc(Br)c1 + hydrogen chloride (Cl) -> FC(F)(F)CNc1cccc(Cl)c1 + hydrogen bromide (Br)", "type": "exchange of bromine for chlorine", "reaction_enthalpy_kcal_per_mol": 1.1}
{"reaction": "FC(F)(F)CNc1cccc(Br)c1 + methane (C) -> CC(F)(F)F + CNc1cccc(Br)c1", "type": "exchange of groups with methane", "reaction_enthalpy_kcal_per_mol": -0.2}
{"reaction": "FC(F)(F)CNc1cccc(Br)c1 + nitric acid (O[N+](=O)[O-]) -> O=[N+]([O-])c1c(Br)cccc1NCC(F)(F)F + water (O)", "type": "nitration of the aromatic ring with nitric acid", "reaction_enthalpy_kcal_per_mol": -24.0}
{"reaction": "FC(F)(F)CNc1cccc(Br)c1 + chlorine (ClCl) -> FC(F)(F)CNc1cc(Br)ccc1Cl + hydrogen chloride (Cl)", "type": "chlorination of the aromatic ring", "reaction_enthalpy_kcal_per_mol": -30.0}
{"reaction": "FC(F)(F)CNc1cccc(Br)c1 + chlorine (ClCl) -> FC(F)(F)CNc1ccc(Cl)c(Br)c1 + hydrogen chloride (Cl)", "type": "chlorination of the aromatic ring", "reaction_enthalpy_kcal_per_mol": -26.8}
{"reaction": "FC(F)(F)CNc1cccc(Br)c1 + chlorine (ClCl) -> FC(F)(F)C(Cl)Nc1cccc(Br)c1 + hydrogen chloride (Cl)", "type": "chlorination of a saturated carbon", "reaction_enthalpy_kcal_per_mol": -28.6}
{"reaction": "CC(C)(C)C1CN(CO)CCO1 + chlorine (ClCl) -> CC(C)(C)C1CN(CO)C(Cl)CO1 + hydrogen chloride (Cl)", "type": "chlorination of a saturated carbon", "reaction_enthalpy_kcal_per_mol": -35.9}
{"reaction": "CC(C)(C)C1CN(CO)CCO1 -> CC(C)(C)C1CN(C=O)CCO1 + hydrogen ([H][H])", "type": "loss of hydrogen from the alcohol", "reaction_enthalpy_kcal_per_mol": 1.8}
{"reaction": "CC(C)(C)C1CN(CO)CCO1 + chlorine (ClCl) -> CC(C)(C)C1(Cl)CN(CO)CCO1 + hydrogen chloride (Cl)", "type": "chlorination of a saturated carbon", "reaction_enthalpy_kcal_per_mol": -32.5}
{"reaction": "CC(C)(C)C1CN(CO)CCO1 + methane (C) -> ethane (CC) + CC(C)C1CN(CO)CCO1", "type": "exchange of groups with methane", "reaction_enthalpy_kcal_per_mol": 4.5}
{"reaction": "C#CCCCCCCN + chlorine (ClCl) -> C#CCC(Cl)CCCCN + hydrogen chloride (Cl)", "type": "chlorination of a saturated carbon", "reaction_enthalpy_kcal_per_mol": -31.2}
{"reaction": "C#CCCCCCCN + chlorine (ClCl) -> C#CCCC(Cl)CCCN + hydrogen chloride (Cl)", "type": "chlorination of a saturated carbon", "reaction_enthalpy_kcal_per_mol": -32.2}
{"reaction": "C#CCCCCCCN + methane (C) -> C#CCCCCC + ethylamine (CCN)", "type": "exchange of groups with methane", "reaction_enthalpy_kcal_per_mol": 2.6}
{"reaction": "C#CCCCCCCN + hydrogen ([H][H]) -> C=CCCCCCCN", "type": "hydrogenation of the C#C bond to C=C", "reaction_enthalpy_kcal_per_mol": -39.4}
{"reaction": "C#CCCCCCCN + methane (C) -> C#CCCC + CCCCN", "type": "exchange of groups with methane", "reaction_enthalpy_kcal_per_mol": 2.8}